Bond lengths and angles (computed, isolated molecules, atoms numbered as in the SMILES, hydrogens last):

**CP(C)[C@@H]1CNC[C@@H]1/C=N/O**

bond: length (Å)
C1-P2: 1.839
P2-C3: 1.836
P2-C4: 1.846
C4-C5: 1.547
C5-N6: 1.467
N6-C7: 1.457
C7-C8: 1.529
C8-C9: 1.495
C9=N10: 1.274
N10-O11: 1.405
C8-C4: 1.550

angle: value (degrees)
C1-P2-C3: 99.1
C1-P2-C4: 98.2
C3-P2-C4: 99.2
P2-C4-C5: 112.6
P2-C4-C8: 114.6
C5-C4-C8: 104.8
C4-C5-N6: 104.6
C5-N6-C7: 106.7
N6-C7-C8: 101.5
C7-C8-C9: 110.3
C7-C8-C4: 101.2
C9-C8-C4: 113.7
C8-C9-N10: 118.7
C9-N10-O11: 110.6

**CP(C)[C@@H]1CNC[C@H]1/C=N/O**

bond: length (Å)
C1-P2: 1.837
P2-C3: 1.836
P2-C4: 1.845
C4-C5: 1.552
C5-N6: 1.462
N6-C7: 1.457
C7-C8: 1.544
C8-C9: 1.487
C9=N10: 1.273
N10-O11: 1.405
C8-C4: 1.553

angle: value (degrees)
C1-P2-C3: 99.0
C1-P2-C4: 99.4
C3-P2-C4: 100.0
P2-C4-C5: 111.2
P2-C4-C8: 111.0
C5-C4-C8: 104.2
C4-C5-N6: 107.3
C5-N6-C7: 103.8
N6-C7-C8: 106.3
C7-C8-C9: 113.3
C7-C8-C4: 103.3
C9-C8-C4: 113.0
C8-C9-N10: 120.2
C9-N10-O11: 110.6

**CP(C)[C@@H]1CNC[C@H]1CC(N)=O**

bond: length (Å)
C1-P2: 1.838
P2-C3: 1.836
P2-C4: 1.844
C4-C5: 1.533
C5-N6: 1.465
N6-C7: 1.466
C7-C8: 1.542
C8-C9: 1.530
C9-C10: 1.524
C10-N11: 1.354
C10=O12: 1.220
C8-C4: 1.553

angle: value (degrees)
C1-P2-C3: 99.0
C1-P2-C4: 99.0
C3-P2-C4: 99.8
P2-C4-C5: 111.9
P2-C4-C8: 112.7
C5-C4-C8: 104.4
C4-C5-N6: 102.9
C5-N6-C7: 104.6
N6-C7-C8: 103.8
C7-C8-C9: 115.6
C7-C8-C4: 104.3
C9-C8-C4: 113.7
C8-C9-C10: 120.7
C9-C10-N11: 118.1